## Computed reaction energies (gas phase, 298.15 K, ±4 kJ/mol)

{"reaction": "Clc1cccc(CCC(Cl)c2ccccc2)c1 + Cl ⇌ Clc1cccc(CCCc2ccccc2)c1 + ClCl", "type": "reverse of the chlorination of a saturated carbon", "heat_of_reaction_kj_per_mol": 126.8, "delta_g_kj_per_mol": 124.3}
{"reaction": "Clc1cccc(CC(Cl)Cc2ccccc2)c1 + Cl ⇌ Clc1cccc(CCCc2ccccc2)c1 + ClCl", "type": "reverse of the chlorination of a saturated carbon", "heat_of_reaction_kj_per_mol": 129.0, "delta_g_kj_per_mol": 127.2}
{"reaction": "O=[N+]([O-])c1ccc(CCCc2ccccc2)cc1Cl + O ⇌ Clc1cccc(CCCc2ccccc2)c1 + O[N+](=O)[O-]", "type": "reverse of the nitration of the aromatic ring with nitric acid", "heat_of_reaction_kj_per_mol": 99.9, "delta_g_kj_per_mol": 93.2}
{"reaction": "Clc1ccc(Cl)c(CCCc2ccccc2)c1 + Cl ⇌ Clc1cccc(CCCc2ccccc2)c1 + ClCl", "type": "reverse of the chlorination of the aromatic ring", "heat_of_reaction_kj_per_mol": 122.6, "delta_g_kj_per_mol": 119.4}
{"reaction": "CCCc1ccccc1 + Cc1cccc(Cl)c1 ⇌ Clc1cccc(CCCc2ccccc2)c1 + C", "type": "reverse of the exchange of groups with methane", "heat_of_reaction_kj_per_mol": -16.4, "delta_g_kj_per_mol": 2.0}
{"reaction": "O=[N+]([O-])c1ccc(CCCc2cccc(Cl)c2)cc1 + O ⇌ Clc1cccc(CCCc2ccccc2)c1 + O[N+](=O)[O-]", "type": "reverse of the nitration of the aromatic ring with nitric acid", "heat_of_reaction_kj_per_mol": 129.5, "delta_g_kj_per_mol": 122.2}
{"reaction": "Clc1cc(Cl)cc(CCCc2ccccc2)c1 + Cl ⇌ Clc1cccc(CCCc2ccccc2)c1 + ClCl", "type": "reverse of the chlorination of the aromatic ring", "heat_of_reaction_kj_per_mol": 121.4, "delta_g_kj_per_mol": 118.7}
{"reaction": "CCc1cccc(Cl)c1 + CCc1ccccc1 ⇌ Clc1cccc(CCCc2ccccc2)c1 + C", "type": "reverse of the exchange of groups with methane", "heat_of_reaction_kj_per_mol": -17.5, "delta_g_kj_per_mol": -1.4}
{"reaction": "FC(F)(F)CC(Cl)c1cccc(-c2ccccc2)c1 + Cl ⇌ FC(F)(F)CCc1cccc(-c2ccccc2)c1 + ClCl", "type": "reverse of the chlorination of a saturated carbon", "heat_of_reaction_kj_per_mol": 113.5, "delta_g_kj_per_mol": 109.3}
{"reaction": "CCCc1cccc(-c2ccccc2)c1 + FC(F)F ⇌ FC(F)(F)CCc1cccc(-c2ccccc2)c1 + C", "type": "reverse of the exchange of groups with methane", "heat_of_reaction_kj_per_mol": -41.8, "delta_g_kj_per_mol": -33.2}
{"reaction": "FC(F)(F)C(Cl)Cc1cccc(-c2ccccc2)c1 + Cl ⇌ FC(F)(F)CCc1cccc(-c2ccccc2)c1 + ClCl", "type": "reverse of the chlorination of a saturated carbon", "heat_of_reaction_kj_per_mol": 105.5, "delta_g_kj_per_mol": 101.0}
{"reaction": "O=[N+]([O-])c1cc(CCC(F)(F)F)cc(-c2ccccc2)c1 + O ⇌ FC(F)(F)CCc1cccc(-c2ccccc2)c1 + O[N+](=O)[O-]", "type": "reverse of the nitration of the aromatic ring with nitric acid", "heat_of_reaction_kj_per_mol": 126.3, "delta_g_kj_per_mol": 119.9}
{"reaction": "CC(F)(F)F + CCc1cccc(-c2ccccc2)c1 ⇌ FC(F)(F)CCc1cccc(-c2ccccc2)c1 + C", "type": "reverse of the exchange of groups with methane", "heat_of_reaction_kj_per_mol": -8.5, "delta_g_kj_per_mol": 0.6}
{"reaction": "O=[N+]([O-])c1ccc(CCC(F)(F)F)cc1-c1ccccc1 + O ⇌ FC(F)(F)CCc1cccc(-c2ccccc2)c1 + O[N+](=O)[O-]", "type": "reverse of the nitration of the aromatic ring with nitric acid", "heat_of_reaction_kj_per_mol": 107.7, "delta_g_kj_per_mol": 101.8}
{"reaction": "FC(F)(F)CCc1ccc(Cl)c(-c2ccccc2)c1 + Cl ⇌ FC(F)(F)CCc1cccc(-c2ccccc2)c1 + ClCl", "type": "reverse of the chlorination of the aromatic ring", "heat_of_reaction_kj_per_mol": 114.8, "delta_g_kj_per_mol": 112.5}
{"reaction": "FC(F)(F)CCc1cccc(-c2ccc(Cl)cc2)c1 + Cl ⇌ FC(F)(F)CCc1cccc(-c2ccccc2)c1 + ClCl", "type": "reverse of the chlorination of the aromatic ring", "heat_of_reaction_kj_per_mol": 122.7, "delta_g_kj_per_mol": 120.3}
{"reaction": "O=[N+]([O-])c1ccc(Br)cc1CCC(F)(F)F + O ⇌ FC(F)(F)CCc1cccc(Br)c1 + O[N+](=O)[O-]", "type": "reverse of the nitration of the aromatic ring with nitric acid", "heat_of_reaction_kj_per_mol": 113.0, "delta_g_kj_per_mol": 105.1}
{"reaction": "FC(F)(F)CCc1cccc(Cl)c1 + Br ⇌ FC(F)(F)CCc1cccc(Br)c1 + Cl", "type": "reverse of the exchange of bromine for chlorine", "heat_of_reaction_kj_per_mol": -4.4, "delta_g_kj_per_mol": -4.0}
{"reaction": "CCCc1cccc(Br)c1 + FC(F)F ⇌ FC(F)(F)CCc1cccc(Br)c1 + C", "type": "reverse of the exchange of groups with methane", "heat_of_reaction_kj_per_mol": -40.0, "delta_g_kj_per_mol": -30.8}
{"reaction": "FC(F)(F)CCc1cccc(Br)c1Cl + Cl ⇌ FC(F)(F)CCc1cccc(Br)c1 + ClCl", "type": "reverse of the chlorination of the aromatic ring", "heat_of_reaction_kj_per_mol": 115.0, "delta_g_kj_per_mol": 110.7}
{"reaction": "O=[N+]([O-])c1cc(Br)cc(CCC(F)(F)F)c1 + O ⇌ FC(F)(F)CCc1cccc(Br)c1 + O[N+](=O)[O-]", "type": "reverse of the nitration of the aromatic ring with nitric acid", "heat_of_reaction_kj_per_mol": 119.5, "delta_g_kj_per_mol": 113.0}
{"reaction": "CC(F)(F)F + CCc1cccc(Br)c1 ⇌ FC(F)(F)CCc1cccc(Br)c1 + C", "type": "reverse of the exchange of groups with methane", "heat_of_reaction_kj_per_mol": -6.8, "delta_g_kj_per_mol": 1.5}
{"reaction": "FC(F)(F)CC(Cl)c1cccc(Br)c1 + Cl ⇌ FC(F)(F)CCc1cccc(Br)c1 + ClCl", "type": "reverse of the chlorination of a saturated carbon", "heat_of_reaction_kj_per_mol": 111.5, "delta_g_kj_per_mol": 107.2}
{"reaction": "FC(F)(F)C(Cl)Cc1cccc(Br)c1 + Cl ⇌ FC(F)(F)CCc1cccc(Br)c1 + ClCl", "type": "reverse of the chlorination of a saturated carbon", "heat_of_reaction_kj_per_mol": 104.9, "delta_g_kj_per_mol": 100.8}
{"reaction": "O=[N+]([O-])c1ccc(C2CC2)cc1CCC(F)(F)F + O ⇌ FC(F)(F)CCc1cccc(C2CC2)c1 + O[N+](=O)[O-]", "type": "reverse of the nitration of the aromatic ring with nitric acid", "heat_of_reaction_kj_per_mol": 120.8, "delta_g_kj_per_mol": 112.9}
{"reaction": "CC(C)c1cccc(CCC(F)(F)F)c1 ⇌ FC(F)(F)CCc1cccc(C2CC2)c1 + [H][H]", "type": "reverse of the opening of the three-membered ring with hydrogen", "heat_of_reaction_kj_per_mol": 152.9, "delta_g_kj_per_mol": 120.2}
{"reaction": "O=[N+]([O-])c1cc(CCC(F)(F)F)cc(C2CC2)c1 + O ⇌ FC(F)(F)CCc1cccc(C2CC2)c1 + O[N+](=O)[O-]", "type": "reverse of the nitration of the aromatic ring with nitric acid", "heat_of_reaction_kj_per_mol": 128.6, "delta_g_kj_per_mol": 122.1}
{"reaction": "FC(F)(F)CC(Cl)c1cccc(C2CC2)c1 + Cl ⇌ FC(F)(F)CCc1cccc(C2CC2)c1 + ClCl", "type": "reverse of the chlorination of a saturated carbon", "heat_of_reaction_kj_per_mol": 113.6, "delta_g_kj_per_mol": 109.6}
{"reaction": "CCCc1cccc(C2CC2)c1 + FC(F)F ⇌ FC(F)(F)CCc1cccc(C2CC2)c1 + C", "type": "reverse of the exchange of groups with methane", "heat_of_reaction_kj_per_mol": -42.7, "delta_g_kj_per_mol": -33.2}
{"reaction": "FC(F)(F)CCc1cc(C2CC2)ccc1Cl + Cl ⇌ FC(F)(F)CCc1cccc(C2CC2)c1 + ClCl", "type": "reverse of the chlorination of the aromatic ring", "heat_of_reaction_kj_per_mol": 125.4, "delta_g_kj_per_mol": 122.0}
{"reaction": "FC(F)(F)CCc1cc(Cl)cc(C2CC2)c1 + Cl ⇌ FC(F)(F)CCc1cccc(C2CC2)c1 + ClCl", "type": "reverse of the chlorination of the aromatic ring", "heat_of_reaction_kj_per_mol": 124.0, "delta_g_kj_per_mol": 121.5}
{"reaction": "FC(F)(F)CCc1cccc(C2CC2Cl)c1 + Cl ⇌ FC(F)(F)CCc1cccc(C2CC2)c1 + ClCl", "type": "reverse of the chlorination of a saturated carbon", "heat_of_reaction_kj_per_mol": 113.9, "delta_g_kj_per_mol": 112.0}
{"reaction": "CCCc1cccc(S)c1 + FC(F)F ⇌ FC(F)(F)CCc1cccc(S)c1 + C", "type": "reverse of the exchange of groups with methane", "heat_of_reaction_kj_per_mol": -41.1, "delta_g_kj_per_mol": -31.7}
{"reaction": "FC(F)(F)CC(Cl)c1cccc(S)c1 + Cl ⇌ FC(F)(F)CCc1cccc(S)c1 + ClCl", "type": "reverse of the chlorination of a saturated carbon", "heat_of_reaction_kj_per_mol": 112.0, "delta_g_kj_per_mol": 108.1}
{"reaction": "O=[N+]([O-])c1cc(S)cc(CCC(F)(F)F)c1 + O ⇌ FC(F)(F)CCc1cccc(S)c1 + O[N+](=O)[O-]", "type": "reverse of the nitration of the aromatic ring with nitric acid", "heat_of_reaction_kj_per_mol": 123.4, "delta_g_kj_per_mol": 116.4}
{"reaction": "FC(F)(F)C(Cl)Cc1cccc(S)c1 + Cl ⇌ FC(F)(F)CCc1cccc(S)c1 + ClCl", "type": "reverse of the chlorination of a saturated carbon", "heat_of_reaction_kj_per_mol": 105.4, "delta_g_kj_per_mol": 101.2}
{"reaction": "O=[N+]([O-])c1c(S)cccc1CCC(F)(F)F + O ⇌ FC(F)(F)CCc1cccc(S)c1 + O[N+](=O)[O-]", "type": "reverse of the nitration of the aromatic ring with nitric acid", "heat_of_reaction_kj_per_mol": 108.7, "delta_g_kj_per_mol": 99.0}
{"reaction": "FC(F)(F)CCc1ccc(Cl)c(S)c1 + Cl ⇌ FC(F)(F)CCc1cccc(S)c1 + ClCl", "type": "reverse of the chlorination of the aromatic ring", "heat_of_reaction_kj_per_mol": 122.0, "delta_g_kj_per_mol": 118.3}
{"reaction": "FC(F)(F)CCc1cccc(S)c1Cl + Cl ⇌ FC(F)(F)CCc1cccc(S)c1 + ClCl", "type": "reverse of the chlorination of the aromatic ring", "heat_of_reaction_kj_per_mol": 123.2, "delta_g_kj_per_mol": 118.6}
{"reaction": "CCC(F)(F)F + Cc1cccc(S)c1 ⇌ FC(F)(F)CCc1cccc(S)c1 + C", "type": "reverse of the exchange of groups with methane", "heat_of_reaction_kj_per_mol": -8.6, "delta_g_kj_per_mol": 4.5}
{"reaction": "FC(F)(F)c1cc(CCBr)ccc1Cl + Cl ⇌ FC(F)(F)c1cccc(CCBr)c1 + ClCl", "type": "reverse of the chlorination of the aromatic ring", "heat_of_reaction_kj_per_mol": 108.2, "delta_g_kj_per_mol": 104.9}
{"reaction": "NCCc1cccc(C(F)(F)F)c1 + Br ⇌ FC(F)(F)c1cccc(CCBr)c1 + N", "type": "reverse of the exchange of bromine for amino", "heat_of_reaction_kj_per_mol": -18.9, "delta_g_kj_per_mol": -22.4}
{"reaction": "O=[N+]([O-])c1c(CCBr)cccc1C(F)(F)F + O ⇌ FC(F)(F)c1cccc(CCBr)c1 + O[N+](=O)[O-]", "type": "reverse of the nitration of the aromatic ring with nitric acid", "heat_of_reaction_kj_per_mol": 92.6, "delta_g_kj_per_mol": 83.1}
{"reaction": "Cc1cccc(CCBr)c1 + FC(F)F ⇌ FC(F)(F)c1cccc(CCBr)c1 + C", "type": "reverse of the exchange of groups with methane", "heat_of_reaction_kj_per_mol": -21.1, "delta_g_kj_per_mol": -9.8}
{"reaction": "FC(F)(F)c1cccc(CCBr)c1Cl + Cl ⇌ FC(F)(F)c1cccc(CCBr)c1 + ClCl", "type": "reverse of the chlorination of the aromatic ring", "heat_of_reaction_kj_per_mol": 110.9, "delta_g_kj_per_mol": 104.6}
{"reaction": "O=[N+]([O-])c1ccc(C(F)(F)F)cc1CCBr + O ⇌ FC(F)(F)c1cccc(CCBr)c1 + O[N+](=O)[O-]", "type": "reverse of the nitration of the aromatic ring with nitric acid", "heat_of_reaction_kj_per_mol": 111.6, "delta_g_kj_per_mol": 101.9}
{"reaction": "FC(F)(F)c1cccc(CC(Cl)Br)c1 + Cl ⇌ FC(F)(F)c1cccc(CCBr)c1 + ClCl", "type": "reverse of the chlorination of a saturated carbon", "heat_of_reaction_kj_per_mol": 110.6, "delta_g_kj_per_mol": 105.6}
{"reaction": "FC(F)(F)c1cccc(C(Cl)CBr)c1 + Cl ⇌ FC(F)(F)c1cccc(CCBr)c1 + ClCl", "type": "reverse of the chlorination of a saturated carbon", "heat_of_reaction_kj_per_mol": 119.1, "delta_g_kj_per_mol": 113.9}